Bond dissociation enthalpy by substituent (computed, gas phase, 298.15 K, ±0.5 kcal/mol):

substituent	molecule	product	bond dissociation enthalpy (kcal/mol)
2-oxopropyl	C=CC(CCO)OC(=O)CCC(C)=O	C=CC([O])CCO + CC(=O)CC[C]=O	100.0
H	C=CC(CCO)OC(C)=O	C=CC([O])CCO + C[C]=O	101.8
4-methoxyphenyl	C=CC(CCO)OC(=O)Cc1ccc(OC)cc1	C=CC([O])CCO + COc1ccc(C[C]=O)cc1	102.1
4-cyanophenyl	C=CC(CCO)OC(=O)Cc1ccc(C#N)cc1	C=CC([O])CCO + N#Cc1ccc(C[C]=O)cc1	102.8
hydroxy	C=CC(CCO)OC(=O)CO	C=CC([O])CCO + O=[C]CO	103.2
methylsulfonyl	C=CC(CCO)OC(=O)CS(C)(=O)=O	C=CC([O])CCO + CS(=O)(=O)C[C]=O	105.1

substituent	molecule	product	bond dissociation enthalpy (kcal/mol)
nitro	COC(O)(S)C[N+](=O)[O-]	CO[C](S)C[N+](=O)[O-] + [OH]	95.2
cyclobutyl	COC(O)(S)CC1CCC1	CO[C](S)CC1CCC1 + [OH]	95.2
ethyl	CCCC(O)(S)OC	CCC[C](S)OC + [OH]	95.4
H	COC(C)(O)S	CO[C](C)S + [OH]	95.5
cyclopropyl	COC(O)(S)CC1CC1	CO[C](S)CC1CC1 + [OH]	96.1
propargyl	C#CCCC(O)(S)OC	C#CCC[C](S)OC + [OH]	96.4
aminomethyl	COC(O)(S)CCN	CO[C](S)CCN + [OH]	99.5

substituent	molecule	product	bond dissociation enthalpy (kcal/mol)
4-cyanophenyl	N#Cc1ccc(C(O)(O)C[SiH3])cc1	N#Cc1ccc(C(O)(O)[CH][SiH3])cc1 + [H]	98.4
2-oxopropyl	CC(=O)CC(O)(O)C[SiH3]	CC(=O)CC(O)(O)[CH][SiH3] + [H]	98.8
formyl	O=CC(O)(O)C[SiH3]	O=CC(O)(O)[CH][SiH3] + [H]	98.8
carboxy	O=C(O)C(O)(O)C[SiH3]	O=C(O)C(O)(O)[CH][SiH3] + [H]	98.8
H	OC(O)C[SiH3]	OC(O)[CH][SiH3] + [H]	98.9
propargyl	C#CCC(O)(O)C[SiH3]	C#CCC(O)(O)[CH][SiH3] + [H]	98.9